## Calculated electron affinities of radicals (isolated molecules, 298.15 K, from a machine-learned potential, ±0.02 eV)

radical	anion	electron affinity (eV)
O=C[CH]CCCCS	O=C[CH-]CCCCS	2.193
O=CCCCCC[S]	O=CCCCCC[S-]	2.201
[O]CCCCCCCl	[O-]CCCCCCCl	2.164
OCCCCCC[S]	OCCCCCC[S-]	2.429
[S]CCCCCBr	[S-]CCCCCBr	2.230
[S]CCCCCCl	[S-]CCCCCCl	2.241
[C]#CCCCCC(N)=O	[C-]#CCCCCC(N)=O	3.537
C#CCCC[CH]C(N)=O	C#CCCC[CH-]C(N)=O	1.687
C#CCCCCC([NH])=O	C#CCCCCC([NH-])=O	3.003
[C]#CCCCCCC	[C-]#CCCCCCC	2.903
C=CCCCCC[NH]	C=CCCCCC[NH-]	0.807
[CH2]C(=O)NCCCCF	[CH2-]C(=O)NCCCCF	1.817
CC(C)(C)CCCC[S]	CC(C)(C)CCCC[S-]	2.080